# Heats of reaction (calculated, gas phase, 298.15 K, from a machine-learned potential, ±0.7 kcal/mol)

reaction,type,heat of reaction (kcal/mol),ΔG (kcal/mol)
N#Cc1ncc(Br)cn1 + O[N+](=O)[O-] = N#Cc1ncc(Br)c([N+](=O)[O-])n1 + O,nitration of the aromatic ring with nitric acid,-19.6,-19.0
N#Cc1ncc(Br)cn1 + ClCl = N#Cc1ncc(Br)c(Cl)n1 + Cl,chlorination of the aromatic ring,-28.1,-27.9
N#Cc1ncc(Br)cn1 + Cl = N#Cc1ncc(Cl)cn1 + Br,exchange of bromine for chlorine,1.2,1.2
N#Cc1ncc(Br)cn1 + C = C#N + Cc1ncc(Br)cn1,exchange of groups with methane,-0.3,-1.8
N#Cc1ncc(C(F)(F)F)cn1 + ClCl = N#Cc1ncc(C(F)(F)F)c(Cl)n1 + Cl,chlorination of the aromatic ring,-27.2,-26.4
N#Cc1ncc(C(F)(F)F)cn1 + O[N+](=O)[O-] = N#Cc1ncc(C(F)(F)F)c([N+](=O)[O-])n1 + O,nitration of the aromatic ring with nitric acid,-18.1,-16.7
N#Cc1ncc(C(F)(F)F)cn1 + C = C#N + Cc1ncc(C(F)(F)F)cn1,exchange of groups with methane,-1.6,-2.6
N#Cc1ncc(C(F)(F)F)cn1 + O = NC(=O)c1ncc(C(F)(F)F)cn1,addition of water to the C≡N bond,-22.9,-11.6
N#Cc1ncc(C(N)=O)cn1 + O = NC(=O)c1cnc(C(N)=O)nc1,addition of water to the C≡N bond,-22.7,-11.5
N#Cc1ncc(C(N)=O)cn1 + O[N+](=O)[O-] = N#Cc1ncc(C(N)=O)c([N+](=O)[O-])n1 + O,nitration of the aromatic ring with nitric acid,-21.6,-20.1
N#Cc1ncc(C(N)=O)cn1 + C = C#N + Cc1ncc(C(N)=O)cn1,exchange of groups with methane,-0.6,-1.7
N#Cc1ncc(C(N)=O)cn1 + O = N + N#Cc1ncc(C(=O)O)cn1,hydrolysis of the C(=O)-N bond,0.6,0.7
N#Cc1ncc(C=O)cn1 + C = C=O + Cc1cnc(C#N)nc1,exchange of groups with methane,7.6,5.8
N#Cc1ncc(C=O)cn1 + O[N+](=O)[O-] = N#Cc1ncc(C=O)c([N+](=O)[O-])n1 + O,nitration of the aromatic ring with nitric acid,-20.3,-19.2
N#Cc1ncc(C=O)cn1 + O = N#Cc1ncc(C(O)O)cn1,hydration of the carbonyl group,-6.6,4.8
N#Cc1ncc(C=O)cn1 + C = C#N + Cc1ncc(C=O)cn1,exchange of groups with methane,-1.3,-2.4
N#Cc1ncc(CN)cn1 + O[N+](=O)[O-] = N#Cc1ncc(CN)c([N+](=O)[O-])n1 + O,nitration of the aromatic ring with nitric acid,-23.8,-22.2
N#Cc1ncc(CN)cn1 + C = C#N + Cc1ncc(CN)cn1,exchange of groups with methane,1.4,0.3
N#Cc1ncc(CN)cn1 + C = CN + Cc1cnc(C#N)nc1,exchange of groups with methane,3.8,1.4
N#Cc1ncc(CN)cn1 + O = NCc1cnc(C(N)=O)nc1,addition of water to the C≡N bond,-21.7,-10.5
N#Cc1ncc(F)cn1 + C = C#N + Cc1ncc(F)cn1,exchange of groups with methane,0.1,-1.4
N#Cc1ncc(F)cn1 + O[N+](=O)[O-] = N#Cc1ncc(F)c([N+](=O)[O-])n1 + O,nitration of the aromatic ring with nitric acid,-18.3,-17.7
N#Cc1ncc(F)cn1 + O = NC(=O)c1ncc(F)cn1,addition of water to the C≡N bond,-22.3,-11.5
N#Cc1ncc(F)cn1 + ClCl = N#Cc1ncc(F)c(Cl)n1 + Cl,chlorination of the aromatic ring,-27.6,-27.5